# Heats of reaction (computed, isolated molecules, 298.15 K, from a machine-learned potential, ±0.03 eV)

reaction: type, reaction enthalpy (eV), Gibbs energy of reaction (eV)
C=C(Cl)C1CC1 + water (O) -> CC(O)(Cl)C1CC1: addition of water to the C=C bond, -0.709, -0.206
C=C(Cl)C1CC1 + hydrogen ([H][H]) -> CC(Cl)C1CC1: hydrogenation of the C=C bond, -1.340, -0.962
C=C(OC(F)(F)F)C1CC1 + hydrogen ([H][H]) -> CC(OC(F)(F)F)C1CC1: hydrogenation of the C=C bond, -1.371, -1.006
C=C(OC(F)(F)F)C1CC1 + hydrogen bromide (Br) -> CC(Br)(OC(F)(F)F)C1CC1: addition of hydrogen bromide to the C=C bond, -0.704, -0.210
C=C(Oc1ccccc1)C1CC1 + nitric acid (O[N+](=O)[O-]) -> C=C(Oc1ccc([N+](=O)[O-])cc1)C1CC1 + water (O): nitration of the aromatic ring with nitric acid, -1.263, -1.199
C=C(Oc1ccccc1)C1CC1 + chlorine (ClCl) -> C=C(Oc1ccccc1)C1CC1Cl + hydrogen chloride (Cl): chlorination of a saturated carbon, -1.114, -1.086
C=C(SC)C1CC1 + hydrogen chloride (Cl) -> CSC(CCl)C1CC1: addition of hydrogen chloride to the C=C bond, -0.510, -0.076
C=C(SC)C1CC1 + bromine (BrBr) -> CSC(Br)(CBr)C1CC1: addition of bromine to the C=C bond, -1.106, -0.599
C=C(c1ccc(Cl)cc1)C1CC1 + nitric acid (O[N+](=O)[O-]) -> C=C(c1ccc(Cl)cc1[N+](=O)[O-])C1CC1 + water (O): nitration of the aromatic ring with nitric acid, -1.109, -1.041
C=C(c1ccc(Cl)cc1)C1CC1 + methane (C) -> C=Cc1ccc(Cl)cc1 + methylcyclopropane (CC1CC1): exchange of groups with methane, 0.209, 0.099
C=C(c1ccc(F)cc1)C1CC1 + chlorine (ClCl) -> C=C(c1ccc(F)cc1)C1(Cl)CC1 + hydrogen chloride (Cl): chlorination of a saturated carbon, -1.255, -1.217
C=C(c1ccc(F)cc1)C1CC1 + hydrogen bromide (Br) -> CC(Br)(c1ccc(F)cc1)C1CC1: addition of hydrogen bromide to the C=C bond, -0.683, -0.184